**Deprotonation enthalpies of O=CCC(O)C(F)F, calculated (isolated molecules, 298.15 K, ±1.9 kJ/mol)**

| ion formed | atom | deprotonation enthalpy (kJ/mol) |
| --- | --- | --- |
| O=C[CH-]C(O)C(F)F | C | 1445 |
| O=CCC([O-])C(F)F | O | 1490 |